Enthalpies of homolysis (calculated, isolated molecules, 298.15 K, machine-learned potential, ±2 kJ/mol)

O=C1NC(C2CO2)C1c1cccs1:

| bond | radicals formed | enthalpy of homolysis (kJ/mol) |
| --- | --- | --- |
| C-C | O=C1N[CH]C1c1cccs1 + [CH]1CO1 | 406 |
| C-C | O=C1[CH]C(C2CO2)N1 + [c]1cccs1 | 459 |
| N-H | O=C1[N]C(C2CO2)C1c1cccs1 + [H] | 458 |
| C-H | O=C1N[C](C2CO2)C1c1cccs1 + [H] | 405 |
| C-H | O=C1NC([C]2CO2)C1c1cccs1 + [H] | 433 |
| C-H | O=C1NC(C2[CH]O2)C1c1cccs1 + [H] | 438 |
| C-H | O=C1NC(C2CO2)[C]1c1cccs1 + [H] | 351 |
| C-H | O=C1NC(C2CO2)C1c1[c]ccs1 + [H] | 486 |
| C-H | O=C1NC(C2CO2)C1c1c[c]cs1 + [H] | 483 |
| C-H | O=C1NC(C2CO2)C1c1cc[c]s1 + [H] | 492 |

O=P(O)(O)OC=CBr:

| bond | radicals formed | enthalpy of homolysis (kJ/mol) |
| --- | --- | --- |
| O-P | O=[P](O)OC=CBr + [OH] | 516 |
| O-P | O=[P](O)O + [O]C=CBr | 354 |
| C-O | [O]P(=O)(O)O + [CH]=CBr | 426 |
| C-Br | [CH]=COP(=O)(O)O + [Br] | 342 |
| O-H | [O]P(=O)(O)OC=CBr + [H] | 486 |
| C-H | O=P(O)(O)O[C]=CBr + [H] | 465 |
| C-H | O=P(O)(O)OC=[C]Br + [H] | 467 |

CS(=O)(=O)CCc1cccc(O)c1:

| bond | radicals formed | enthalpy of homolysis (kJ/mol) |
| --- | --- | --- |
| C-S | [CH3] + O=[S](=O)CCc1cccc(O)c1 | 302 |
| C-S | C[S](=O)=O + [CH2]Cc1cccc(O)c1 | 310 |
| C-C | [CH2]S(C)(=O)=O + [CH2]c1cccc(O)c1 | 344 |
| C-C | [CH2]CS(C)(=O)=O + Oc1c[c]ccc1 | 433 |
| C-O | CS(=O)(=O)CCc1c[c]ccc1 + [OH] | 469 |
| C-H | [CH2]S(=O)(=O)CCc1cccc(O)c1 + [H] | 437 |
| C-H | CS(=O)(=O)[CH]Cc1cccc(O)c1 + [H] | 420 |
| C-H | CS(=O)(=O)C[CH]c1cccc(O)c1 + [H] | 369 |
| C-H | CS(=O)(=O)CCc1[c]ccc(O)c1 + [H] | 475 |
| C-H | CS(=O)(=O)CCc1c[c]cc(O)c1 + [H] | 472 |
| C-H | CS(=O)(=O)CCc1cc[c]c(O)c1 + [H] | 477 |
| O-H | CS(=O)(=O)CCc1cccc([O])c1 + [H] | 372 |
| C-H | CS(=O)(=O)CCc1[c]c(O)ccc1 + [H] | 476 |

CC(=O)Oc1ccncc1[N+](=O)[O-]:

| bond | radicals formed | enthalpy of homolysis (kJ/mol) |
| --- | --- | --- |
| C-C | [CH3] + O=[C]Oc1ccncc1[N+](=O)[O-] | 410 |
| C-O | C[C]=O + [O]c1ccncc1[N+](=O)[O-] | 357 |
| C-O | CC([O])=O + O=[N+]([O-])c1[c]ccnc1 | 416 |
| C-H | [CH2]C(=O)Oc1ccncc1[N+](=O)[O-] + [H] | 418 |
| C-H | CC(=O)Oc1[c]cncc1[N+](=O)[O-] + [H] | 484 |
| C-H | CC(=O)Oc1c[c]ncc1[N+](=O)[O-] + [H] | 455 |
| C-H | CC(=O)Oc1ccn[c]c1[N+](=O)[O-] + [H] | 457 |
| C-N | CC(=O)Oc1[c]cncc1 + O=[N+][O-] | 289 |

O=Cc1cc(-c2ccccc2)no1:

| bond | radicals formed | enthalpy of homolysis (kJ/mol) |
| --- | --- | --- |
| C-C | [CH]=O + [c]1cc(-c2ccccc2)no1 | 428 |
| C-C | O=Cc1c[c]no1 + [c]1ccccc1 | 520 |
| C-H | O=[C]c1cc(-c2ccccc2)no1 + [H] | 387 |
| C-H | O=Cc1[c]c(-c2ccccc2)no1 + [H] | 510 |
| C-H | O=Cc1cc(-c2[c]cccc2)no1 + [H] | 471 |
| C-H | O=Cc1cc(-c2c[c]ccc2)no1 + [H] | 473 |
| C-H | O=Cc1cc(-c2cc[c]cc2)no1 + [H] | 473 |

COCCPF:

| bond | radicals formed | enthalpy of homolysis (kJ/mol) |
| --- | --- | --- |
| C-O | [CH3] + [O]CCPF | 351 |
| C-O | C[O] + [CH2]CPF | 353 |
| C-C | [CH2]OC + [CH2]PF | 347 |
| C-P | [CH2]COC + F[PH] | 307 |
| F-P | COCC[PH] + [F] | 489 |
| C-H | [CH2]OCCPF + [H] | 404 |
| C-H | CO[CH]CPF + [H] | 391 |
| C-H | COC[CH]PF + [H] | 409 |
| P-H | COCC[P]F + [H] | 328 |